Bonds broken and formed, computed (isolated molecules, 298.15 K, bond dissociation enthalpies in kcal/mol, ±0.5 kcal/mol)

COCCC(N)C#N + O -> COCO + CC(N)C#N: ΔH 6.8 kcal/mol
  broken: C-C in COCCC(N)C#N 89.3, O-H in O 118.6
  formed: C-O in COCO 97.7, C-H in CC(N)C#N 103.4

N#CC(CBr)C(F)F + ClCl -> N#CC(C(F)F)C(Cl)Br + Cl: ΔH -23.8 kcal/mol
  broken: C-H in N#CC(CBr)C(F)F 99.9, Cl-Cl in ClCl 57.8
  formed: C-Cl in N#CC(C(F)F)C(Cl)Br 78.5, H-Cl in Cl 103.0

N#CC(CC=O)C(F)F + O -> N#CO + O=CCCC(F)F: ΔH 15.6 kcal/mol
  broken: C-C in N#CC(CC=O)C(F)F 116.2, O-H in O 118.6
  formed: C-O in N#CO 117.6, C-H in O=CCCC(F)F 101.6

N#CC(CF)C(N)=O + C -> CC(CF)C(N)=O + C#N: ΔH 5.5 kcal/mol
  broken: C-C in N#CC(CF)C(N)=O 112.9, C-H in C 104.7
  formed: C-C in CC(CF)C(N)=O 85.8, C-H in C#N 126.3

N#CC(CF)CCl + C -> CF + CC(C#N)CCl: ΔH 3.4 kcal/mol
  broken: F-C in N#CC(CF)CCl 112.4, C-H in C 104.7
  formed: F-C in CF 110.3, C-H in CC(C#N)CCl 103.4

N#CC(CN)CBr + C -> CCC(C#N)CN + Br: ΔH -2.6 kcal/mol
  broken: C-Br in N#CC(CN)CBr 71.1, C-H in C 104.7
  formed: C-C in CCC(C#N)CN 91.2, Br-H in Br 87.2

N#CC(F)CC(=O)O + C -> CC(F)C#N + CC(=O)O: ΔH -0.3 kcal/mol
  broken: C-C in N#CC(F)CC(=O)O 79.6, C-H in C 104.7
  formed: C-C in CC(F)C#N 86.0, C-H in CC(=O)O 98.6